Isomers, computed (gas phase, 298.15 K)

**C11H16O2 (±1 kJ/mol)**

| isomer | enthalpy above the lowest of these (kJ/mol) |
| --- | --- |
| C=C/C=C(/C(=O)COC)C1CCC1 | 0.0 |
| C=C/C=C(\C(=O)COC)C1CCC1 | 3.1 |

**C13H15FO2 (±1.1 kJ/mol)**

| isomer | enthalpy above the lowest of these (kJ/mol) |
| --- | --- |
| C=C[C@H](CF)OC/C=C/Oc1ccccc1 | 2.1 |
| C=C[C@H](CF)OC/C=C\Oc1ccccc1 | 0.0 |

**C9H13N5O2S (±3 kJ/mol)**

| isomer | enthalpy above the lowest of these (kJ/mol) |
| --- | --- |
| CSc1nnn(C#N)c1O[C@H]1CCN(C)CO1 | 131.7 |
| NN[C@]1(NC(=O)c2cccnn2)OCCCS1 | 0.0 |
| C(=N\[C@H]1CSC[C@H]2OCO[C@H]2C1)/c1nnn[nH]1 | 56.6 |